**Reaction enthalpies from bond strengths, computed (gas phase, 298.15 K, bond dissociation enthalpies in kJ/mol, machine-learned potential, ±2 kJ/mol)**

CC(CC(=O)O)OC(=O)CS + Cl → O=C(O)CC(CCl)OC(=O)CS + [H][H]: ΔH 73.1 kJ/mol
  broken: C-H in CC(CC(=O)O)OC(=O)CS 431.9, Cl-H in Cl 431.1
  formed: C-Cl in O=C(O)CC(CCl)OC(=O)CS 354.5, H-H in [H][H] 435.4

COC(=O)COC(=O)C(C)O + N → CC(N)O + COC(=O)COC=O: ΔH 43.7 kJ/mol
  broken: C-C in COC(=O)COC(=O)C(C)O 384.6, N-H in N 448.6
  formed: C-N in CC(N)O 369.9, C-H in COC(=O)COC=O 419.6